Calculated positions (bohr) and forces (hartree/bohr, ±0.00018), distorted molecules. Atoms in the order of the SMILES, hydrogens last

# [SiH3]c1cc(Oc2ccccc2)on1

Energy above the relaxed shape: 0.0510 hartree

atom  x (bohr)  y (bohr)  z (bohr)  Fx (hartree/bohr)  Fy (hartree/bohr)  Fz (hartree/bohr)
Si1   0.427     -4.105    -6.993    -0.0148            0.0231             -0.0374
C2    0.617     -3.827    -3.614    0.0143             -0.0072            0.0841
C3    0.433     -1.774    -1.685    -0.0377            0.0583             -0.1719
C4    0.788     -2.890    0.363     0.0076             0.0138             0.1431
O5    0.645     -2.099    2.802     -0.0080            0.0335             0.0048
C6    0.041     0.547     3.118     0.0545             0.0009             -0.0331
C7    -2.353    1.311     3.514     -0.0349            -0.0347            0.0310
C8    -2.958    3.825     4.010     -0.0187            -0.0099            -0.0030
C9    -1.078    5.511     3.841     0.0322             0.0837             -0.0122
C10   1.416     4.879     3.113     -0.0308            -0.0328            0.0127
C11   2.025     2.394     2.737     -0.0157            -0.0450            0.0036
O12   1.398     -5.200    0.275     0.0052             -0.0690            -0.0262
N13   1.192     -5.926    -2.327    0.0051             0.0077             -0.0117
H14   -2.242    -4.026    -7.903    0.0038             -0.0056            0.0050
H15   1.450     -1.738    -8.135    0.0030             -0.0051            0.0040
H16   1.765     -6.277    -7.970    0.0037             -0.0085            0.0004
H17   -0.235    0.092     -2.265    0.0072             -0.0075            0.0155
H18   -3.689    -0.219    3.954     0.0003             0.0101             -0.0100
H19   -4.865    4.452     4.444     0.0037             -0.0064            -0.0001
H20   -1.397    7.672     4.019     -0.0004            -0.0421            0.0027
H21   2.839     6.200     3.082     0.0262             0.0327             -0.0051
H22   3.879     1.641     2.209     -0.0057            0.0099             0.0037

# CC(=O)O[C@H](CCl)Cc1ccc([N+](=O)[O-])cc1

Energy above the relaxed shape: 0.0512 hartree

atom  x (bohr)  y (bohr)  z (bohr)  Fx (hartree/bohr)  Fy (hartree/bohr)  Fz (hartree/bohr)
C1    -1.668    -6.249    -6.604    -0.0008            -0.0003            0.0001
C2    -1.634    -4.843    -4.148    0.0001             -0.0012            0.0001
O3    -1.693    -5.781    -2.076    -0.0001            0.0003             -0.0005
O4    -1.510    -2.326    -4.549    0.0006             0.0012             0.0007
C5    -1.394    -0.793    -2.317    -0.0010            -0.0001            0.0002
C6    -2.472    1.763     -2.993    0.0002             -0.0001            -0.0001
Cl7   -0.598    3.427     -5.248    0.0001             0.0000             0.0001
C8    1.307     -0.729    -1.309    -0.0029            -0.0049            0.0052
C9    1.451     0.678     1.151     0.0334             0.0624             -0.0597
C10   2.332     3.160     1.252     0.0073             0.0128             -0.0145
C11   2.390     4.478     3.523     0.0001             0.0003             0.0000
C12   1.541     3.271     5.684     0.0018             0.0125             0.0149
N13   1.584     4.649     8.093     0.0019             0.0038             -0.0016
O14   0.784     3.560     9.965     -0.0005            -0.0013            0.0002
O15   2.417     6.803     8.077     0.0000             0.0008             0.0011
C16   0.654     0.805     5.658     0.0115             0.0680             0.0691
C17   0.751     -0.095    3.385     -0.0746            -0.2159            -0.0142
H18   -1.923    -8.249    -6.238    0.0000             0.0003             -0.0001
H19   -3.180    -5.537    -7.800    0.0003             -0.0001            0.0002
H20   0.108     -5.934    -7.589    0.0004             0.0001             -0.0003
H21   -2.632    -1.626    -0.891    0.0003             0.0000             0.0003
H22   -2.580    2.940     -1.314    0.0000             0.0001             -0.0001
H23   -4.339    1.550     -3.813    0.0000             -0.0001            0.0000
H24   1.909     -2.677    -1.034    -0.0001            -0.0003            0.0007
H25   2.523     0.138     -2.724    0.0002             0.0010             0.0015
H26   2.970     4.073     -0.463    0.0008             0.0023             0.0005
H27   3.071     6.395     3.637     -0.0002            -0.0002            0.0000
H28   0.020     -0.062    7.390     -0.0007            -0.0048            -0.0055
H29   -0.053    -2.411    3.307     0.0218             0.0635             0.0016

# CN(/C=C\S(C)(=O)=O)CCO

Energy above the relaxed shape: 0.0576 hartree

atom  x (bohr)  y (bohr)  z (bohr)  Fx (hartree/bohr)  Fy (hartree/bohr)  Fz (hartree/bohr)
C1    1.548     -0.780    -3.239    0.0687             -0.0503            0.0342
N2    -0.696    -1.686    -2.086    -0.0608            0.0376             -0.0281
C3    -1.067    -2.439    0.369     0.0004             0.0133             -0.0417
C4    0.658     -2.150    2.178     -0.0135            -0.0352            0.0547
S5    2.918     0.136     2.633     -0.1108            0.0321             -0.0019
C6    2.692     0.602     5.916     0.0602             0.0311             -0.0039
O7    5.300     -0.672    2.062     0.0980             -0.0251            -0.0207
O8    1.838     2.323     1.343     0.0179             -0.0022            0.0129
C9    -2.967    -0.534    -3.388    -0.0230            -0.0483            -0.0390
C10   -3.387    2.320     -3.001    0.0575             -0.0226            -0.0200
O11   -3.201    2.919     -0.487    -0.1124            0.0216             -0.0144
H12   3.152     -1.980    -2.187    -0.0257            0.0306             -0.0249
H13   2.055     1.188     -3.047    -0.0047            0.0061             0.0032
H14   1.655     -1.387    -5.199    -0.0066            0.0023             -0.0021
H15   -2.926    -3.352    0.574     0.0141             0.0017             0.0072
H16   0.190     -3.224    3.930     0.0091             0.0108             -0.0126
H17   4.109     2.200     6.313     -0.0179            -0.0231            -0.0075
H18   3.326     -1.015    6.981     -0.0047            -0.0067            0.0003
H19   0.933     1.343     6.337     -0.0375            0.0061             0.0116
H20   -4.635    -1.676    -2.752    0.0112             0.0122             -0.0010
H21   -2.873    -0.985    -5.638    0.0038             0.0116             0.0524
H22   -1.779    3.115     -4.085    -0.0060            0.0077             0.0044
H23   -5.052    3.021     -3.948    -0.0104            -0.0024            0.0083
H24   -1.664    2.793     0.171     0.0930             -0.0088            0.0284

# N[C@H]1C(=O)NC(=O)[C@@H]1c1cccs1

Energy above the relaxed shape: 0.0516 hartree

atom  x (bohr)  y (bohr)  z (bohr)  Fx (hartree/bohr)  Fy (hartree/bohr)  Fz (hartree/bohr)
N1    0.330     3.122     -3.765    0.0010             -0.0003            -0.0003
C2    -1.080    2.049     -1.686    -0.0072            0.0085             -0.0059
C3    -3.889    2.058     -2.278    -0.0806            0.0940             -0.0614
O4    -5.292    4.034     -3.535    0.0878             -0.1256            0.0799
N5    -4.872    -0.167    -1.336    -0.0033            0.0260             -0.0131
C6    -3.066    -1.868    -0.485    0.0077             -0.0067            0.0030
O7    -3.528    -3.855    0.517     -0.0014            0.0043             -0.0020
C8    -0.496    -0.749    -1.160    -0.0020            -0.0011            -0.0003
C9    1.519     -1.220    0.752     0.0011             0.0004             0.0008
C10   1.301     -1.926    3.228     -0.0003            0.0000             -0.0003
C11   3.673     -2.032    4.493     -0.0006            -0.0001            0.0003
C12   5.643     -1.404    2.957     0.0002             0.0001             -0.0006
S13   4.637     -0.696    -0.036    -0.0004            0.0001             0.0000
H14   -0.613    4.647     -4.439    -0.0010            -0.0004            0.0000
H15   2.051     3.710     -3.184    0.0005             -0.0001            0.0006
H16   -0.882    3.093     0.099     -0.0006            0.0000             -0.0001
H17   -6.734    -0.565    -1.330    -0.0009            0.0006             -0.0004
H18   0.023     -1.595    -2.975    -0.0002            0.0002             -0.0002
H19   -0.482    -2.401    4.093     0.0001             0.0000             0.0002
H20   3.896     -2.564    6.448     0.0001             0.0000             -0.0002
H21   7.626     -1.342    3.409     0.0000             0.0001             0.0000

# CP(C)CC(=O)/C=C\CC#N

Energy above the relaxed shape: 0.0737 hartree

atom  x (bohr)  y (bohr)  z (bohr)  Fx (hartree/bohr)  Fy (hartree/bohr)  Fz (hartree/bohr)
C1    -1.266    -0.661    -4.729    -0.0589            -0.0237            0.1211
P2    0.414     -3.468    -3.727    -0.0004            -0.0284            0.0105
C3    3.660     -2.339    -3.651    -0.0156            -0.0245            0.1722
C4    -0.400    -3.864    -0.191    0.0216             0.0036             0.0061
C5    0.193     -1.447    1.219     -0.0925            -0.0027            -0.0395
O6    2.198     -0.779    1.890     0.0659             0.0103             0.0229
C7    -2.044    0.300     1.425     -0.0252            0.0370             0.0475
C8    -2.225    2.358     3.002     0.0407             0.0205             -0.0259
C9    0.204     3.565     4.174     -0.0360            -0.0489            0.0570
C10   -0.491    5.625     5.895     0.0223             -0.0411            -0.0466
N11   -1.106    7.298     7.075     -0.0174            0.0445             0.0359
H12   -0.744    0.936     -3.589    0.0023             0.0121             0.0018
H13   -3.404    -1.013    -4.354    0.0355             0.0061             -0.0094
H14   -1.000    -0.355    -6.513    0.0163             0.0178             -0.1070
H15   3.933     -0.626    -2.314    -0.0029            -0.0258            -0.0259
H16   4.954     -3.918    -2.867    -0.0232            0.0239             -0.0098
H17   4.214     -2.053    -5.324    0.0430             0.0304             -0.1338
H18   -2.420    -4.444    -0.051    0.0183             0.0028             0.0012
H19   0.975     -5.198    0.725     -0.0171            -0.0004            -0.0192
H20   -3.985    -0.008    0.920     -0.0002            -0.0248            -0.0214
H21   -3.936    3.624     3.027     0.0166             -0.0232            0.0029
H22   1.655     3.963     2.908     0.0180             0.0152             -0.0259
H23   1.100     2.031     5.410     -0.0112            0.0191             -0.0149

# CC#CCC(=O)N(C)CNC(C)=O

Energy above the relaxed shape: 0.0201 hartree

atom  x (bohr)  y (bohr)  z (bohr)  Fx (hartree/bohr)  Fy (hartree/bohr)  Fz (hartree/bohr)
C1    -6.594    -0.423    3.141     0.0508             -0.0085            0.0405
C2    -5.209    0.845     1.168     0.0280             0.0339             -0.0427
C3    -4.092    2.014     -0.510    -0.0305            -0.0369            0.0450
C4    -2.704    3.248     -2.480    0.0054             0.0101             -0.0391
C5    -0.113    2.059     -3.029    -0.0127            0.0009             0.0255
O6    0.255     0.843     -4.938    0.0028             -0.0030            -0.0127
N7    1.662     2.247     -1.188    -0.0238            0.0259             0.0133
C8    1.266     3.384     1.359     -0.0045            0.0017             -0.0386
C9    3.882     0.903     -1.639    0.0520             -0.0193            0.0391
N10   3.587     -1.829    -1.486    -0.0020            -0.0012            -0.0011
C11   3.475     -3.115    0.744     0.0137             0.0386             0.0343
C12   2.839     -5.875    0.560     0.0132             0.0132             0.0302
O13   3.951     -2.004    2.799     -0.0112            -0.0279            -0.0402
H14   -6.962    -2.330    2.602     -0.0054            -0.0143            -0.0019
H15   -5.370    -0.492    4.997     -0.0229            0.0006             -0.0356
H16   -8.269    0.512     3.607     -0.0273            0.0140             0.0052
H17   -3.661    3.068     -4.377    0.0046             0.0053             0.0224
H18   -2.481    5.254     -2.012    -0.0009            -0.0020            -0.0044
H19   -0.278    4.713     1.243     -0.0016            0.0022             0.0022
H20   2.953     4.354     1.893     0.0107             0.0054             0.0033
H21   0.843     1.940     2.656     -0.0047            -0.0170            0.0188
H22   4.687     1.345     -3.443    0.0011             0.0013             -0.0106
H23   5.311     1.402     -0.106    -0.0191            -0.0049            -0.0210
H24   2.813     -2.618    -3.018    -0.0018            -0.0039            -0.0046
H25   4.481     -6.934    1.232     -0.0042            -0.0001            -0.0024
H26   1.282     -6.212    1.837     -0.0031            -0.0034            0.0027
H27   2.349     -6.390    -1.283    -0.0064            -0.0106            -0.0275